Bond lengths and angles, calculated (isolated molecules, atoms numbered as in the SMILES, hydrogens last)

C=C(C(C)C)[C@H]1CCC[C@H]([Si@@](C)(CN)CS)C1

bond	length (Å)
C1=C2	1.337
C2-C3	1.517
C3-C4	1.531
C3-C5	1.522
C2-C6	1.523
C6-C7	1.536
C7-C8	1.524
C8-C9	1.526
C9-C10	1.535
C10-Si11	1.881
Si11-C12	1.870
Si11-C13	1.879
C13-N14	1.472
Si11-C15	1.880
C15-S16	1.820
C10-C17	1.537
C17-C6	1.533
C1-H18	1.080
C1-H19	1.079
C3-H20	1.094
C4-H21	1.091
C4-H22	1.090
C4-H23	1.089
C5-H24	1.089
C5-H25	1.091
C5-H26	1.090
C6-H27	1.096
C7-H28	1.094
C7-H29	1.089
C8-H30	1.094
C8-H31	1.092
C9-H32	1.096
C9-H33	1.093
C10-H34	1.097
C12-H35	1.091
C12-H36	1.091
C12-H37	1.091
C13-H38	1.098
C13-H39	1.092
N14-H40	1.011
N14-H41	1.011
C15-H42	1.092
C15-H43	1.090
S16-H44	1.338
C17-H45	1.092
C17-H46	1.095

angle	value (degrees)
C1-C2-C3	121.4
C1-C2-C6	122.4
C3-C2-C6	116.2
C2-C3-C4	110.9
C2-C3-C5	114.2
C4-C3-C5	109.6
C2-C6-C7	113.3
C2-C6-C17	114.5
C7-C6-C17	108.1
C6-C7-C8	111.7
C7-C8-C9	110.6
C8-C9-C10	111.4
C9-C10-Si11	112.4
C9-C10-C17	110.0

C=C(C(C)C)[C@H]1CCC[C@@H]([Si@](C)(CN)CS)C1

bond	length (Å)
C1=C2	1.336
C2-C3	1.519
C3-C4	1.527
C3-C5	1.528
C2-C6	1.507
C6-C7	1.532
C7-C8	1.525
C8-C9	1.525
C9-C10	1.534
C10-Si11	1.878
Si11-C12	1.871
Si11-C13	1.879
C13-N14	1.472
Si11-C15	1.884
C15-S16	1.819
C10-C17	1.534
C17-C6	1.535
C1-H18	1.082
C1-H19	1.082
C3-H20	1.092
C4-H21	1.090
C4-H22	1.091
C4-H23	1.090
C5-H24	1.091
C5-H25	1.090
C5-H26	1.090
C6-H27	1.096
C7-H28	1.092
C7-H29	1.095
C8-H30	1.092
C8-H31	1.094
C9-H32	1.096
C9-H33	1.092
C10-H34	1.098
C12-H35	1.091
C12-H36	1.091
C12-H37	1.091
C13-H38	1.097
C13-H39	1.093
N14-H40	1.013
N14-H41	1.012
C15-H42	1.092
C15-H43	1.090
S16-H44	1.338
C17-H45	1.097
C17-H46	1.093

angle	value (degrees)
C1-C2-C3	121.3
C1-C2-C6	120.7
C3-C2-C6	118.0
C2-C3-C4	111.6
C2-C3-C5	111.3
C4-C3-C5	110.8
C2-C6-C7	112.3
C2-C6-C17	111.5
C7-C6-C17	110.5
C6-C7-C8	111.4
C7-C8-C9	111.1
C8-C9-C10	111.4
C9-C10-Si11	112.4
C9-C10-C17	110.0

NC[C@H]1CCC[C@H]([N+](=O)[O-])O1

bond	length (Å)
N1-C2	1.453
C2-C3	1.517
C3-C4	1.515
C4-C5	1.523
C5-C6	1.521
C6-C7	1.519
C7-N8	1.547
N8=O9	1.216
N8-O10	1.221
C7-O11	1.371
O11-C3	1.444
N1-H12	1.012
N1-H13	1.012
C2-H14	1.092
C2-H15	1.091
C3-H16	1.093
C4-H17	1.093
C4-H18	1.091
C5-H19	1.093
C5-H20	1.089
C6-H21	1.091
C6-H22	1.087
C7-H23	1.087

angle	value (degrees)
N1-C2-C3	115.6
C2-C3-C4	113.3
C2-C3-O11	105.3
C4-C3-O11	111.2
C3-C4-C5	110.1
C4-C5-C6	109.1
C5-C6-C7	111.0
C6-C7-N8	108.5
C6-C7-O11	115.1
N8-C7-O11	111.1
C7-N8-O9	119.0
C7-N8-O10	115.4
O9-N8-O10	125.6
C7-O11-C3	117.2

NC[C@H]1CCC[C@@H]([N+](=O)[O-])O1

bond	length (Å)
N1-C2	1.457
C2-C3	1.509
C3-C4	1.518
C4-C5	1.525
C5-C6	1.526
C6-C7	1.518
C7-N8	1.508
N8=O9	1.223
N8-O10	1.213
C7-O11	1.385
O11-C3	1.436
N1-H12	1.012
N1-H13	1.010
C2-H14	1.091
C2-H15	1.096
C3-H16	1.098
C4-H17	1.091
C4-H18	1.092
C5-H19	1.093
C5-H20	1.089
C6-H21	1.088
C6-H22	1.092
C7-H23	1.094

angle	value (degrees)
N1-C2-C3	109.7
C2-C3-C4	113.8
C2-C3-O11	105.7
C4-C3-O11	109.9
C3-C4-C5	110.2
C4-C5-C6	110.2
C5-C6-C7	108.4
C6-C7-N8	108.7
C6-C7-O11	112.5
N8-C7-O11	107.5
C7-N8-O9	114.6
C7-N8-O10	119.2
O9-N8-O10	126.1
C7-O11-C3	111.4

O=CCSCC(F)(F)F

bond	length (Å)
O1=C2	1.208
C2-C3	1.500
C3-S4	1.815
S4-C5	1.800
C5-C6	1.509
C6-F7	1.338
C6-F8	1.334
C6-F9	1.337
C2-H10	1.103
C3-H11	1.089
C3-H12	1.086
C5-H13	1.089
C5-H14	1.088

angle	value (degrees)
O1-C2-C3	123.1
C2-C3-S4	106.6
C3-S4-C5	100.0
S4-C5-C6	113.6
C5-C6-F7	110.1
C5-C6-F8	112.1
C5-C6-F9	112.3
F7-C6-F8	107.4
F7-C6-F9	107.3
F8-C6-F9	107.4

CC(=O)Oc1ccnc(S(C)(=O)=O)c1

bond	length (Å)
C1-C2	1.495
C2=O3	1.195
C2-O4	1.374
O4-C5	1.377
C5:C6	1.387
C6:C7	1.391
C7:N8	1.334
N8:C9	1.329
C9-S10	1.785
S10-C11	1.761
S10=O12	1.431
S10=O13	1.435
C9:C14	1.385
C14:C5	1.387
C1-H15	1.083
C1-H16	1.088
C1-H17	1.088
C6-H18	1.077
C7-H19	1.081
C11-H20	1.085
C11-H21	1.086
C11-H22	1.088
C14-H23	1.079

angle	value (degrees)
C1-C2-O3	126.9
C1-C2-O4	109.5
O3-C2-O4	123.6
C2-O4-C5	119.3
O4-C5-C6	123.4
O4-C5-C14	116.7
C6-C5-C14	119.8
C5-C6-C7	117.8
C6-C7-N8	123.9
C7-N8-C9	116.2
N8-C9-S10	115.9
N8-C9-C14	125.6
S10-C9-C14	118.5
C9-S10-C11	103.0